## Calculated proton affinities (gas phase, 298.15 K, ±2 kJ/mol)

### CCC(=O)N(C)CC

| ion formed | atom | proton affinity (kJ/mol) |
| --- | --- | --- |
| CCC(=[OH+])N(C)CC | O | 927.1 |

### Oc1cc2cccc(S)c2[nH]1

| ion formed | atom | proton affinity (kJ/mol) |
| --- | --- | --- |
| Oc1cc2cccc([SH2+])c2[nH]1 | S | 799.8 |
| [OH2+]c1cc2cccc(S)c2[nH]1 | O | 708.0 |

### CCPCc1cccs1

| ion formed | atom | proton affinity (kJ/mol) |
| --- | --- | --- |
| CC[PH2+]Cc1cccs1 | P | 925.7 |

### COc1ccc(C=CCCl)cc1

| ion formed | atom | proton affinity (kJ/mol) |
| --- | --- | --- |
| C[OH+]c1ccc(C=CCCl)cc1 | O | 782.8 |

### O=C1OCC(F)C1B(O)O

| ion formed | atom | proton affinity (kJ/mol) |
| --- | --- | --- |
| OB(O)C1C(=[OH+])OCC1F | O | 826.1 |

### O=[N+]([O-])c1ccc(-c2cc(CF)n[nH]2)cc1

| ion formed | atom | proton affinity (kJ/mol) |
| --- | --- | --- |
| O=[N+]([O-])c1ccc(-c2cc(CF)[nH+][nH]2)cc1 | N | 888.9 |